Enthalpies of isomers, calculated (gas phase, 298.15 K)

**C8H16N2O (±0.9 kJ/mol)**

isomer	relative enthalpy (kJ/mol)
CC(=O)NC/C=N/CC(C)C	0.0
CC(=O)NC/C=N\CC(C)C	27.2

**C6H13NOS2 (±0.8 kJ/mol)**

isomer	relative enthalpy (kJ/mol)
CSCN(C)/C=C/[S@@](C)=O	0.0
CSCN(C)/C=C\[S@@](C)=O	18.9

**C7H10O (±0.8 kJ/mol)**

isomer	relative enthalpy (kJ/mol)
O=C/C=C/C1CCC1	0.0
O=C/C=C\C1CCC1	10.8

**C16H24OS (±1.2 kJ/mol)**

isomer	relative enthalpy (kJ/mol)
CO[C@@H]1CC[C@@H](C(C)C)S[C@H]1Cc1ccccc1	0.0
CO[C@@H]1CC[C@@H](C(C)C)S[C@@H]1Cc1ccccc1	1.1
CO[C@@H]1CC[C@H](C(C)C)S[C@@H]1Cc1ccccc1	1.5
CO[C@@H]1CC[C@H](C(C)C)S[C@H]1Cc1ccccc1	3.3

**C12H14O2S (±1 kJ/mol)**

isomer	relative enthalpy (kJ/mol)
C=C[C@@H](O/C=C\c1ccccc1)[S@](C)=O	0.0
C=C[C@@H](O/C=C\c1ccccc1)[S@@](C)=O	0.2
C=C[C@@H](O/C=C/c1ccccc1)[S@](C)=O	2.3
C=C[C@@H](O/C=C/c1ccccc1)[S@@](C)=O	7.2

**C7H16N2OSi (±0.9 kJ/mol)**

isomer	relative enthalpy (kJ/mol)
CC(=O)N[N@@]1C[C@@H]1[Si](C)(C)C	0.0
CC(=O)N[N@@]1C[C@H]1[Si](C)(C)C	5.3

**C12H14O2 (±1 kJ/mol)**

isomer	relative enthalpy (kJ/mol)
COc1cccc(/C=C/CC(C)=O)c1	0.0
COc1cccc(/C=C\CC(C)=O)c1	1.0

**C6H10N2O2 (±1.9 kJ/mol)**

isomer	relative enthalpy (kJ/mol)
CC(=O)N[C@@H]1C[C@@H]1C(N)=O	0.0
CC(=O)[C@@](N)(O)CCC#N	32.4
CC[C@@H](N)C(=O)OCC#N	56.7
CN(CCO)C(=O)CC#N	65.6
COc1cc(CCO)n[nH]1	135.7
CN(C)c1cc(O)oc1N	156.0
N#CC/C(CCCO)=N/O	212.9
C=CCC(=O)O/N=C/CN	248.6